**Computed conformers (isolated molecules, atoms numbered as in the SMILES, hydrogens last, machine-learned potential, ±0.4 kJ/mol)**

C[Si](C)(C)c1ccccc1NO

conformer: shape | energy above the lowest (kJ/mol)
- 1: C1-Si2-C5-C6 -113°; C9-C10-N11-O12 -13°; C10-N11-O12-H27 119° | 0.00
- 2: C1-Si2-C5-C6 -99°; C9-C10-N11-O12 127°; C10-N11-O12-H27 129° | 6.42
- 3: C1-Si2-C5-C6 -146°; C9-C10-N11-O12 -120°; C10-N11-O12-H27 115° | 11.06

N#C[C@H](CC(F)(F)F)C(F)(F)F

- 1: C2-C3-C4-C5 74°; C3-C4-C5-F6 -63°; C2-C3-C9-F10 -175° | 0.00
- 2: C2-C3-C4-C5 169°; C3-C4-C5-F6 78°; C2-C3-C9-F10 -47° | 7.77
- 3: C2-C3-C4-C5 -68°; C3-C4-C5-F6 47°; C2-C3-C9-F10 177° | 12.31

CS[C@H]1CCCC[C@H]2CCOC[C@H]2C1

- 1: C1-S2-C3-C4 168°; C7 on C8 equatorial; C14 on C13 axial | 0.00
- 2: C1-S2-C3-C4 66°; C7 on C8 equatorial; C14 on C13 axial | 1.29
- 3: C1-S2-C3-C4 -71°; C7 on C8 equatorial; C14 on C13 axial | 3.13
- 4: C1-S2-C3-C4 69°; C7 on C8 axial; C14 on C13 equatorial | 3.20
- 5: C1-S2-C3-C4 170°; C7 on C8 axial; C14 on C13 equatorial | 4.00